# Bond lengths and angles of CCC/N=C/C#N, calculated (gas phase, atoms numbered as in the SMILES, hydrogens last)

bond,length (Å)
C1-C2,1.521
C2-C3,1.523
C3-N4,1.452
N4=C5,1.268
C5-C6,1.444
C6#N7,1.157
C1-H8,1.091
C1-H9,1.088
C1-H10,1.089
C2-H11,1.091
C2-H12,1.090
C3-H13,1.090
C3-H14,1.098
C5-H15,1.091

angle,value (degrees)
C1-C2-C3,112.6
C2-C3-N4,110.0
C3-N4-C5,116.7
N4-C5-C6,120.0
C5-C6-N7,176.8